Computed positions (Å) and forces (meV/Å, ±9), one bond to hydrogen stretched or pressed. Atoms in the order of the SMILES, hydrogens last

molecule                        bond    relaxed length (Å)  length (Å)  force on H, away from its neighbour (meV/Å)  energy above the relaxed shape (meV)
C=C(C)CC(=O)[C@@H](O)Cc1ccccc1  C3–H19  1.091               1.004       3674                                         147

**C=C(C)CC(=O)[C@@H](O)Cc1ccccc1**

C1: at (-3.081, -0.925, 1.049); force (35, 34, -19)
C2: at (-2.677, -0.855, -0.221); force (10, -67, 83)
C3: at (-3.181, -1.789, -1.282); force (1437, -1778, 2572)
C4: at (-1.687, 0.182, -0.681); force (-3, 32, -2)
C5: at (-0.427, -0.428, -1.254); force (5, -15, -12)
O6: at (-0.027, -0.158, -2.367); force (-2, 6, 11)
C7: at (0.345, -1.434, -0.413); force (-6, -36, -13)
O8: at (1.433, -1.923, -1.151); force (-12, 15, -2)
C9: at (0.808, -0.846, 0.927); force (9, 30, 8)
C10: at (1.560, 0.454, 0.810); force (-13, -14, 6)
C11: at (1.025, 1.631, 1.332); force (-33, -20, 20)
C12: at (1.704, 2.840, 1.218); force (9, 38, -10)
C13: at (2.934, 2.887, 0.573); force (-37, 0, 27)
C14: at (3.482, 1.718, 0.058); force (40, -11, -27)
C15: at (2.805, 0.510, 0.177); force (4, -11, 0)
H16: at (-2.709, -0.235, 1.795); force (-10, -6, -2)
H17: at (-3.799, -1.667, 1.368); force (-5, -4, 4)
H18: at (-3.917, -2.481, -0.883); force (40, -41, 51)
H19: at (-3.598, -1.271, -2.034); force (-1539, 1901, -2742)
H20: at (-2.363, -2.367, -1.718); force (33, -46, 57)
H21: at (-1.404, 0.830, 0.151); force (-6, -8, -13)
H22: at (-2.117, 0.804, -1.468); force (11, -5, 12)
H23: at (-0.343, -2.259, -0.188); force (8, 16, -3)
H24: at (1.402, -1.455, -1.998); force (3, -5, 9)
H25: at (-0.062, -0.714, 1.572); force (4, -2, -2)
H26: at (1.439, -1.607, 1.387); force (-3, -9, 4)
H27: at (0.074, 1.600, 1.850); force (22, 1, -16)
H28: at (1.272, 3.740, 1.634); force (10, -10, -9)
H29: at (3.465, 3.824, 0.481); force (3, 10, 0)
H30: at (4.444, 1.744, -0.436); force (-14, 1, 6)
H31: at (3.235, -0.398, -0.221); force (-2, 8, 1)